Computed reaction energies (isolated molecules, 298.15 K, from a machine-learned potential, ±0.6 kcal/mol)

reaction	type	heat of reaction (kcal/mol)
NC(O)CC(=O)O + chlorine, ClCl = NC(O)(Cl)CC(=O)O + hydrogen chloride, Cl	chlorination of a saturated carbon	-33.0
OCc1cscc1Br + chlorine, ClCl = OC(Cl)c1cscc1Br + hydrogen chloride, Cl	chlorination of a saturated carbon	-32.0
CCC(C)(C)C(=O)O + methane, C = ethane, CC + CC(C)(C)C(=O)O	exchange of groups with methane	2.4